Molecules relaxed and distorted, calculated positions (Å). Atoms in the order of the SMILES, hydrogens last

# N#CCNC(=S)NCc1ccccc1

Relaxed:
atom x y z
N1 3.386 1.504 1.811
C2 2.950 0.438 1.724
C3 2.373 -0.905 1.609
N4 1.498 -0.942 0.456
C5 0.972 -2.121 0.035
S6 1.397 -3.591 0.685
N7 0.075 -2.019 -0.975
C8 -0.166 -0.817 -1.752
C9 -0.892 0.266 -0.985
C10 -1.979 -0.046 -0.168
C11 -2.641 0.955 0.530
C12 -2.222 2.278 0.422
C13 -1.137 2.596 -0.386
C14 -0.475 1.591 -1.086
H15 1.847 -1.154 2.532
H16 3.165 -1.638 1.480
H17 0.994 -0.092 0.248
H18 -0.233 -2.906 -1.330
H19 -0.761 -1.120 -2.614
H20 0.778 -0.418 -2.134
H21 -2.290 -1.077 -0.068
H22 -3.480 0.704 1.162
H23 -2.732 3.056 0.972
H24 -0.799 3.619 -0.465
H25 0.377 1.839 -1.707

3.973 eV higher:
atom x y z
N1 3.346 1.525 1.881
C2 2.880 0.406 1.659
C3 2.371 -0.908 1.605
N4 1.612 -0.967 0.493
C5 0.918 -2.167 0.169
S6 1.429 -3.579 0.718
N7 0.141 -2.091 -0.971
C8 -0.167 -0.740 -1.763
C9 -0.965 0.273 -0.889
C10 -1.963 0.009 -0.137
C11 -2.667 1.005 0.392
C12 -2.144 2.242 0.448
C13 -1.048 2.566 -0.366
C14 -0.560 1.647 -1.084
H15 1.877 -1.090 2.501
H16 3.171 -1.618 1.466
H17 0.986 -0.269 0.274
H18 -0.312 -2.956 -1.352
H19 -0.763 -1.148 -2.734
H20 0.698 -0.296 -1.989
H21 -2.389 -1.016 0.017
H22 -3.340 0.765 1.100
H23 -2.796 2.883 0.823
H24 -0.842 3.712 -0.540
H25 0.395 1.836 -1.663

# C=CCCC(=O)/C=C(/O)c1ccc(N)cc1

Relaxed:
atom x y z
C1 1.728 0.208 5.637
C2 0.985 -0.541 4.823
C3 1.034 -0.476 3.330
C4 -0.311 -0.076 2.740
C5 -0.317 -0.053 1.223
O6 0.684 -0.342 0.590
C7 -1.609 0.318 0.635
C8 -1.917 0.355 -0.678
O9 -3.231 0.538 -0.988
C10 -1.022 0.211 -1.837
C11 -1.394 -0.615 -2.900
C12 -0.592 -0.737 -4.025
C13 0.601 -0.017 -4.119
N14 1.382 -0.084 -5.267
C15 0.966 0.826 -3.063
C16 0.171 0.930 -1.937
H17 1.649 0.123 6.711
H18 2.439 0.922 5.244
H19 0.282 -1.248 5.254
H20 1.315 -1.447 2.919
H21 1.801 0.228 3.010
H22 -0.611 0.914 3.097
H23 -1.099 -0.759 3.072
H24 -2.423 0.507 1.323
H25 -3.293 0.722 -1.931
H26 -2.304 -1.197 -2.835
H27 -0.887 -1.394 -4.833
H28 1.265 -0.924 -5.808
H29 2.353 0.140 -5.129
H30 1.882 1.398 -3.131
H31 0.473 1.573 -1.125

4.542 eV higher:
atom x y z
C1 1.691 0.060 5.692
C2 1.006 -0.638 4.794
C3 0.970 -0.428 3.390
C4 -0.282 -0.127 2.765
C5 -0.334 0.017 1.199
O6 0.638 -0.235 0.654
C7 -1.638 0.387 0.588
C8 -1.865 0.335 -0.787
O9 -3.253 0.579 -1.044
C10 -1.185 0.209 -1.879
C11 -1.485 -0.554 -2.989
C12 -0.716 -0.775 -3.949
C13 0.662 -0.120 -4.118
N14 1.416 -0.077 -5.234
C15 0.939 0.735 -3.114
C16 0.071 0.780 -1.896
H17 1.614 0.074 6.794
H18 2.293 0.892 5.245
H19 0.318 -1.234 5.208
H20 1.227 -1.422 2.894
H21 1.744 0.279 2.848
H22 -0.575 0.795 3.160
H23 -1.090 -0.678 3.115
H24 -2.340 0.471 1.389
H25 -3.244 0.808 -1.931
H26 -2.407 -1.235 -2.809
H27 -0.815 -1.421 -4.837
H28 1.278 -0.923 -5.731
H29 2.407 0.123 -5.186
H30 1.867 1.345 -3.184
H31 0.500 1.514 -1.062

# CC(C)(C)[C@H]1CCC=C[C@@H]1C(=O)O

Relaxed:
atom x y z
C1 -1.125 -0.299 2.021
C2 -1.131 -0.688 0.542
C3 -0.743 -2.163 0.425
C4 -2.557 -0.551 0.003
C5 -0.180 0.207 -0.298
C6 -0.456 1.701 -0.113
C7 0.362 2.542 -1.083
C8 1.815 2.202 -0.962
C9 2.233 1.047 -0.447
C10 1.307 -0.082 -0.042
C11 1.794 -1.276 -0.839
O12 1.396 -1.622 -1.920
O13 2.816 -1.901 -0.213
H14 -1.500 0.712 2.175
H15 -1.768 -0.979 2.581
H16 -0.126 -0.362 2.455
H17 -0.723 -2.487 -0.615
H18 0.233 -2.370 0.869
H19 -1.472 -2.775 0.959
H20 -2.953 0.455 0.136
H21 -3.224 -1.235 0.529
H22 -2.594 -0.796 -1.059
H23 -0.363 -0.033 -1.351
H24 -1.516 1.907 -0.250
H25 -0.195 2.000 0.905
H26 0.213 3.603 -0.881
H27 0.022 2.373 -2.110
H28 2.547 2.933 -1.278
H29 3.293 0.848 -0.342
H30 1.487 -0.309 1.011
H31 3.109 -2.600 -0.812

10.925 eV higher:
atom x y z
C1 -1.080 -0.375 2.131
C2 -1.041 -0.599 0.702
C3 -0.822 -2.218 0.356
C4 -2.675 -0.524 0.020
C5 -0.193 0.259 -0.337
C6 -0.440 1.772 -0.230
C7 0.550 2.448 -1.015
C8 1.866 2.310 -0.873
C9 2.282 1.096 -0.471
C10 1.172 0.027 -0.021
C11 1.898 -1.200 -0.630
O12 1.392 -1.497 -1.957
O13 2.965 -1.987 -0.157
H14 -1.354 0.786 2.134
H15 -1.793 -0.786 2.596
H16 -0.210 -0.389 2.428
H17 -0.486 -2.452 -0.600
H18 0.336 -2.444 0.843
H19 -1.443 -2.814 1.100
H20 -2.839 0.405 0.396
H21 -3.209 -1.111 0.497
H22 -2.823 -0.837 -1.058
H23 -0.320 -0.284 -1.354
H24 -1.375 1.967 -0.216
H25 -0.360 1.969 0.844
H26 0.176 3.640 -0.717
H27 0.032 2.351 -2.149
H28 2.823 2.879 -1.273
H29 3.545 0.829 -0.398
H30 1.433 -0.325 0.948
H31 3.035 -2.711 -0.768

# O=C(O)CCO/C=C\Cc1ccccc1

Relaxed:
atom x y z
O1 1.725 -1.014 1.909
C2 2.782 -0.533 1.595
O3 3.446 0.343 2.373
C4 3.546 -0.847 0.335
C5 2.627 -1.324 -0.759
O6 1.830 -0.214 -1.143
C7 0.874 -0.519 -2.070
C8 -0.248 0.188 -2.185
C9 -0.624 1.326 -1.282
C10 -1.723 0.931 -0.323
C11 -3.026 1.390 -0.488
C12 -4.035 0.998 0.387
C13 -3.747 0.142 1.442
C14 -2.445 -0.322 1.614
C15 -1.441 0.067 0.738
H16 2.905 0.469 3.164
H17 4.100 0.034 0.020
H18 4.273 -1.623 0.583
H19 1.989 -2.131 -0.392
H20 3.205 -1.685 -1.615
H21 1.102 -1.359 -2.718
H22 -0.943 -0.109 -2.958
H23 0.254 1.643 -0.721
H24 -0.958 2.176 -1.880
H25 -3.255 2.062 -1.307
H26 -5.043 1.363 0.246
H27 -4.527 -0.163 2.125
H28 -2.210 -0.987 2.434
H29 -0.432 -0.302 0.876

6.933 eV higher:
atom x y z
O1 1.712 -0.982 1.798
C2 2.753 -0.637 1.689
O3 3.628 0.401 2.456
C4 3.580 -0.944 0.387
C5 2.674 -1.329 -0.649
O6 1.922 -0.155 -1.033
C7 0.806 -0.604 -2.087
C8 -0.351 0.145 -2.187
C9 -0.520 1.321 -1.287
C10 -1.644 0.924 -0.239
C11 -2.953 1.288 -0.497
C12 -4.096 0.968 0.255
C13 -3.674 0.241 1.581
C14 -2.456 -0.211 1.553
C15 -1.535 0.089 0.794
H16 2.856 0.469 3.211
H17 4.050 0.196 0.074
H18 4.272 -1.616 0.467
H19 1.971 -2.121 -0.393
H20 3.164 -1.695 -1.586
H21 1.275 -1.392 -2.735
H22 -0.898 -0.101 -3.055
H23 0.306 1.645 -0.489
H24 -0.983 2.173 -1.840
H25 -3.343 2.163 -1.151
H26 -5.127 1.350 0.252
H27 -4.541 -0.154 2.198
H28 -2.242 -1.004 2.409
H29 -0.447 -0.352 0.809

# O=C(Cl)C(=O)c1ccc(Cl)cc1

0.293 eV higher:
atom x y z
O1 -0.074 2.317 -2.285
C2 0.546 2.519 -1.294
Cl3 1.919 3.614 -1.235
C4 0.203 1.922 0.080
O5 0.088 2.681 1.012
C6 -0.015 0.462 0.162
C7 -0.456 -0.005 1.453
C8 -0.637 -1.420 1.537
C9 -0.394 -2.261 0.454
Cl10 -0.634 -3.959 0.636
C11 0.037 -1.762 -0.768
C12 0.223 -0.395 -0.912
H13 -0.617 0.619 2.210
H14 -0.971 -1.836 2.475
H15 0.219 -2.437 -1.591
H16 0.548 -0.005 -1.866

Relaxed:
atom x y z
O1 -0.074 2.317 -2.285
C2 0.546 2.519 -1.294
Cl3 1.919 3.614 -1.235
C4 0.203 1.922 0.080
O5 0.088 2.681 1.012
C6 -0.015 0.462 0.162
C7 -0.442 -0.059 1.387
C8 -0.637 -1.420 1.537
C9 -0.394 -2.261 0.454
Cl10 -0.634 -3.959 0.636
C11 0.037 -1.762 -0.768
C12 0.223 -0.395 -0.912
H13 -0.617 0.619 2.210
H14 -0.971 -1.836 2.475
H15 0.219 -2.437 -1.591
H16 0.548 -0.005 -1.866

# C=C[C@H](C=O)N/C=C\S(C)(=O)=O

2.270 eV higher:
atom x y z
C1 1.626 -2.838 1.585
C2 1.642 -1.802 0.914
C3 0.770 -1.588 -0.352
C4 1.668 -1.724 -1.599
O5 1.783 -0.870 -2.428
N6 0.049 -0.435 -0.422
C7 -0.816 -0.173 0.674
C8 -1.721 0.851 0.579
S9 -1.905 2.146 -0.628
C10 -0.916 3.461 -0.189
O11 -3.258 2.405 -0.737
O12 -1.263 1.517 -1.866
H13 0.936 -3.693 1.435
H14 2.312 -2.961 2.469
H15 2.233 -0.974 1.074
H16 0.129 -2.537 -0.434
H17 2.285 -2.639 -1.661
H18 -0.027 0.088 -1.177
H19 -0.740 -0.815 1.403
H20 -2.364 1.085 1.489
H21 -1.047 4.284 -0.960
H22 -1.328 3.844 0.872
H23 0.097 3.176 -0.020

Relaxed:
atom x y z
C1 1.642 -2.872 1.641
C2 1.650 -1.788 0.867
C3 0.792 -1.638 -0.358
C4 1.672 -1.710 -1.594
O5 1.710 -0.850 -2.435
N6 0.064 -0.399 -0.377
C7 -0.839 -0.103 0.583
C8 -1.726 0.920 0.617
S9 -1.911 2.073 -0.656
C10 -0.956 3.470 -0.143
O11 -3.279 2.491 -0.707
O12 -1.274 1.548 -1.839
H13 0.982 -3.703 1.433
H14 2.291 -2.953 2.500
H15 2.302 -0.951 1.087
H16 0.128 -2.512 -0.422
H17 2.283 -2.624 -1.664
H18 0.015 0.105 -1.255
H19 -0.820 -0.772 1.436
H20 -2.391 1.040 1.457
H21 -1.056 4.213 -0.931
H22 -1.359 3.849 0.791
H23 0.082 3.166 -0.032